Computed reaction thermochemistry (isolated molecules, 298.15 K, ±0.6 kcal/mol)

reaction                                                               reaction enthalpy (kcal/mol)
C=CC=CC(=O)S(C)=O + methane (C) -> propene (C=CC) + C=CC(=O)S(C)=O     10.3
C=CC=CC(=O)S(C)=O + 1,3-butadiene (C=CC=C) -> CS(=O)C(=O)C=CC1CC=CCC1  -35.8
C=CC=CC(=O)S(C)=O + hydrogen ([H][H]) -> CCC=CC(=O)S(C)=O              -26.7
C=CC=CC(=O)S(C)=O + hydrogen chloride (Cl) -> CC(Cl)C=CC(=O)S(C)=O     -11.4
C=CC=CC(=O)S(C)=O + 1,3-butadiene (C=CC=C) -> C=CC1CC=CCC1C(=O)S(C)=O  -34.7
C=CC=CC(=O)S(C)=O + hydrogen chloride (Cl) -> C=CC(Cl)CC(=O)S(C)=O     -7.9
C=CC=CC(=O)S(C)=O + methane (C) -> C=CC=CC + CS(=O)C=O                 13.2
C=CC=CC(=O)S(C)=O + bromine (BrBr) -> CS(=O)C(=O)C=CC(Br)CBr           -23.1